# Torsional energies of CCC(C)=S (computed, gas phase, the rest relaxed at each angle, atoms numbered as in the SMILES, hydrogens last, ±0.4 kJ/mol)

C1-C2-C3-C4 angle (degrees)  energy (kJ/mol)
-120                         5.2
-60                          3.3
0                            11.5
60                           3.3
120                          5.2
180                          0.0